**Binding of pairs of molecules (calculated, isolated molecules, best geometry found, against the relaxed molecules far apart, ±0.4 kJ/mol)**

pair                                                 interaction energy (kJ/mol)
Cc1ccccc1 (toluene) with S=C=S (carbon disulfide)    -14
C/N=C/CCl with C#C (acetylene)                       -15
O=[N+]([O-])/C=C/[SiH3] with Cl (hydrogen chloride)  -20
Nc1ccccc1 (aniline) with ClCl (chlorine)             -21
CC(C)=O (acetone) with OC=O                          -42
OCC(Br)Br with CC(N)=O (acetamide)                   -43
O=C(CBr)NO with CCO (ethanol)                        -45
[NH4+] (ammonium) with O=CC=O (glyoxal)              -90